Bond strengths, calculated (isolated molecules, 298.15 K, from a machine-learned potential, ±2 kJ/mol):

CC(=O)c1cccc(OCC=O)c1:

{"bond": "C-O", "radicals_formed": "CC(=O)c1cccc([O])c1 + [CH2]C=O", "bond_dissociation_enthalpy_kj_per_mol": 244}
{"bond": "C-C", "radicals_formed": "[CH2]Oc1cccc(C(C)=O)c1 + [CH]=O", "bond_dissociation_enthalpy_kj_per_mol": 332}
{"bond": "C-C", "radicals_formed": "[CH3] + O=[C]c1cccc(OCC=O)c1", "bond_dissociation_enthalpy_kj_per_mol": 358}
{"bond": "C-H", "radicals_formed": "CC(=O)c1cccc(O[CH]C=O)c1 + [H]", "bond_dissociation_enthalpy_kj_per_mol": 358}
{"bond": "C-H", "radicals_formed": "CC(=O)c1cccc(OC[C]=O)c1 + [H]", "bond_dissociation_enthalpy_kj_per_mol": 375}
{"bond": "C-H", "radicals_formed": "[CH2]C(=O)c1cccc(OCC=O)c1 + [H]", "bond_dissociation_enthalpy_kj_per_mol": 404}
{"bond": "C-C", "radicals_formed": "C[C]=O + O=CCOc1c[c]ccc1", "bond_dissociation_enthalpy_kj_per_mol": 411}
{"bond": "C-O", "radicals_formed": "CC(=O)c1c[c]ccc1 + [O]CC=O", "bond_dissociation_enthalpy_kj_per_mol": 427}
{"bond": "C-H", "radicals_formed": "CC(=O)c1[c]c(OCC=O)ccc1 + [H]", "bond_dissociation_enthalpy_kj_per_mol": 469}
{"bond": "C-H", "radicals_formed": "CC(=O)c1[c]ccc(OCC=O)c1 + [H]", "bond_dissociation_enthalpy_kj_per_mol": 473}
{"bond": "C-H", "radicals_formed": "CC(=O)c1cc[c]c(OCC=O)c1 + [H]", "bond_dissociation_enthalpy_kj_per_mol": 476}
{"bond": "C-H", "radicals_formed": "CC(=O)c1c[c]cc(OCC=O)c1 + [H]", "bond_dissociation_enthalpy_kj_per_mol": 476}

CC(=O)c1cccc(OCCO)c1:

{"bond": "C-O", "radicals_formed": "CC(=O)c1cccc([O])c1 + [CH2]CO", "bond_dissociation_enthalpy_kj_per_mol": 292}
{"bond": "C-C", "radicals_formed": "[CH3] + O=[C]c1cccc(OCCO)c1", "bond_dissociation_enthalpy_kj_per_mol": 357}
{"bond": "C-C", "radicals_formed": "[CH2]Oc1cccc(C(C)=O)c1 + [CH2]O", "bond_dissociation_enthalpy_kj_per_mol": 362}
{"bond": "C-H", "radicals_formed": "CC(=O)c1cccc(OC[CH]O)c1 + [H]", "bond_dissociation_enthalpy_kj_per_mol": 400}
{"bond": "C-O", "radicals_formed": "[CH2]COc1cccc(C(C)=O)c1 + [OH]", "bond_dissociation_enthalpy_kj_per_mol": 401}
{"bond": "C-H", "radicals_formed": "[CH2]C(=O)c1cccc(OCCO)c1 + [H]", "bond_dissociation_enthalpy_kj_per_mol": 404}
{"bond": "C-H", "radicals_formed": "CC(=O)c1cccc(O[CH]CO)c1 + [H]", "bond_dissociation_enthalpy_kj_per_mol": 410}
{"bond": "C-C", "radicals_formed": "C[C]=O + OCCOc1c[c]ccc1", "bond_dissociation_enthalpy_kj_per_mol": 411}
{"bond": "C-O", "radicals_formed": "CC(=O)c1c[c]ccc1 + [O]CCO", "bond_dissociation_enthalpy_kj_per_mol": 430}
{"bond": "O-H", "radicals_formed": "CC(=O)c1cccc(OCC[O])c1 + [H]", "bond_dissociation_enthalpy_kj_per_mol": 448}
{"bond": "C-H", "radicals_formed": "CC(=O)c1[c]c(OCCO)ccc1 + [H]", "bond_dissociation_enthalpy_kj_per_mol": 472}
{"bond": "C-H", "radicals_formed": "CC(=O)c1c[c]cc(OCCO)c1 + [H]", "bond_dissociation_enthalpy_kj_per_mol": 472}
{"bond": "C-H", "radicals_formed": "CC(=O)c1[c]ccc(OCCO)c1 + [H]", "bond_dissociation_enthalpy_kj_per_mol": 473}
{"bond": "C-H", "radicals_formed": "CC(=O)c1cc[c]c(OCCO)c1 + [H]", "bond_dissociation_enthalpy_kj_per_mol": 475}

CC(=O)c1cccc(OCCl)c1:

{"bond": "C-O", "radicals_formed": "CC(=O)c1cccc([O])c1 + [CH2]Cl", "bond_dissociation_enthalpy_kj_per_mol": 278}
{"bond": "C-Cl", "radicals_formed": "[CH2]Oc1cccc(C(C)=O)c1 + [Cl]", "bond_dissociation_enthalpy_kj_per_mol": 346}
{"bond": "C-C", "radicals_formed": "[CH3] + O=[C]c1cccc(OCCl)c1", "bond_dissociation_enthalpy_kj_per_mol": 357}
{"bond": "C-H", "radicals_formed": "[CH2]C(=O)c1cccc(OCCl)c1 + [H]", "bond_dissociation_enthalpy_kj_per_mol": 406}
{"bond": "C-H", "radicals_formed": "CC(=O)c1cccc(O[CH]Cl)c1 + [H]", "bond_dissociation_enthalpy_kj_per_mol": 406}
{"bond": "C-C", "radicals_formed": "C[C]=O + ClCOc1c[c]ccc1", "bond_dissociation_enthalpy_kj_per_mol": 410}
{"bond": "C-O", "radicals_formed": "CC(=O)c1c[c]ccc1 + [O]CCl", "bond_dissociation_enthalpy_kj_per_mol": 419}
{"bond": "C-H", "radicals_formed": "CC(=O)c1[c]c(OCCl)ccc1 + [H]", "bond_dissociation_enthalpy_kj_per_mol": 470}
{"bond": "C-H", "radicals_formed": "CC(=O)c1[c]ccc(OCCl)c1 + [H]", "bond_dissociation_enthalpy_kj_per_mol": 472}
{"bond": "C-H", "radicals_formed": "CC(=O)c1c[c]cc(OCCl)c1 + [H]", "bond_dissociation_enthalpy_kj_per_mol": 473}
{"bond": "C-H", "radicals_formed": "CC(=O)c1cc[c]c(OCCl)c1 + [H]", "bond_dissociation_enthalpy_kj_per_mol": 475}

CC(=O)c1cccc(OCF)c1:

{"bond": "C-O", "radicals_formed": "CC(=O)c1cccc([O])c1 + [CH2]F", "bond_dissociation_enthalpy_kj_per_mol": 311}
{"bond": "C-C", "radicals_formed": "[CH3] + O=[C]c1cccc(OCF)c1", "bond_dissociation_enthalpy_kj_per_mol": 357}
{"bond": "C-H", "radicals_formed": "[CH2]C(=O)c1cccc(OCF)c1 + [H]", "bond_dissociation_enthalpy_kj_per_mol": 404}
{"bond": "C-C", "radicals_formed": "C[C]=O + FCOc1c[c]ccc1", "bond_dissociation_enthalpy_kj_per_mol": 409}
{"bond": "C-O", "radicals_formed": "CC(=O)c1c[c]ccc1 + [O]CF", "bond_dissociation_enthalpy_kj_per_mol": 412}
{"bond": "C-H", "radicals_formed": "CC(=O)c1cccc(O[CH]F)c1 + [H]", "bond_dissociation_enthalpy_kj_per_mol": 420}
{"bond": "C-H", "radicals_formed": "CC(=O)c1[c]c(OCF)ccc1 + [H]", "bond_dissociation_enthalpy_kj_per_mol": 472}
{"bond": "C-H", "radicals_formed": "CC(=O)c1[c]ccc(OCF)c1 + [H]", "bond_dissociation_enthalpy_kj_per_mol": 472}
{"bond": "C-H", "radicals_formed": "CC(=O)c1c[c]cc(OCF)c1 + [H]", "bond_dissociation_enthalpy_kj_per_mol": 473}
{"bond": "C-H", "radicals_formed": "CC(=O)c1cc[c]c(OCF)c1 + [H]", "bond_dissociation_enthalpy_kj_per_mol": 476}
{"bond": "C-F", "radicals_formed": "[CH2]Oc1cccc(C(C)=O)c1 + [F]", "bond_dissociation_enthalpy_kj_per_mol": 483}

CC(=O)c1cccc(OCN)c1:

{"bond": "C-O", "radicals_formed": "CC(=O)c1cccc([O])c1 + [CH2]N", "bond_dissociation_enthalpy_kj_per_mol": 278}
{"bond": "C-C", "radicals_formed": "[CH3] + NCOc1cccc([C]=O)c1", "bond_dissociation_enthalpy_kj_per_mol": 356}
{"bond": "C-N", "radicals_formed": "[CH2]Oc1cccc(C(C)=O)c1 + [NH2]", "bond_dissociation_enthalpy_kj_per_mol": 375}
{"bond": "C-H", "radicals_formed": "CC(=O)c1cccc(O[CH]N)c1 + [H]", "bond_dissociation_enthalpy_kj_per_mol": 402}
{"bond": "C-H", "radicals_formed": "[CH2]C(=O)c1cccc(OCN)c1 + [H]", "bond_dissociation_enthalpy_kj_per_mol": 404}
{"bond": "C-C", "radicals_formed": "C[C]=O + NCOc1c[c]ccc1", "bond_dissociation_enthalpy_kj_per_mol": 411}
{"bond": "C-O", "radicals_formed": "CC(=O)c1c[c]ccc1 + NC[O]", "bond_dissociation_enthalpy_kj_per_mol": 427}
{"bond": "N-H", "radicals_formed": "CC(=O)c1cccc(OC[NH])c1 + [H]", "bond_dissociation_enthalpy_kj_per_mol": 431}
{"bond": "C-H", "radicals_formed": "CC(=O)c1[c]c(OCN)ccc1 + [H]", "bond_dissociation_enthalpy_kj_per_mol": 467}
{"bond": "C-H", "radicals_formed": "CC(=O)c1cc[c]c(OCN)c1 + [H]", "bond_dissociation_enthalpy_kj_per_mol": 471}
{"bond": "C-H", "radicals_formed": "CC(=O)c1c[c]cc(OCN)c1 + [H]", "bond_dissociation_enthalpy_kj_per_mol": 472}
{"bond": "C-H", "radicals_formed": "CC(=O)c1[c]ccc(OCN)c1 + [H]", "bond_dissociation_enthalpy_kj_per_mol": 472}

CC(=O)c1cccc(OCS)c1:

{"bond": "C-O", "radicals_formed": "CC(=O)c1cccc([O])c1 + [CH2]S", "bond_dissociation_enthalpy_kj_per_mol": 256}
{"bond": "C-S", "radicals_formed": "[CH2]Oc1cccc(C(C)=O)c1 + [SH]", "bond_dissociation_enthalpy_kj_per_mol": 304}
{"bond": "C-C", "radicals_formed": "[CH3] + O=[C]c1cccc(OCS)c1", "bond_dissociation_enthalpy_kj_per_mol": 357}
{"bond": "S-H", "radicals_formed": "CC(=O)c1cccc(OC[S])c1 + [H]", "bond_dissociation_enthalpy_kj_per_mol": 364}
{"bond": "C-H", "radicals_formed": "CC(=O)c1cccc(O[CH]S)c1 + [H]", "bond_dissociation_enthalpy_kj_per_mol": 395}
{"bond": "C-H", "radicals_formed": "[CH2]C(=O)c1cccc(OCS)c1 + [H]", "bond_dissociation_enthalpy_kj_per_mol": 404}
{"bond": "C-C", "radicals_formed": "C[C]=O + SCOc1c[c]ccc1", "bond_dissociation_enthalpy_kj_per_mol": 412}
{"bond": "C-O", "radicals_formed": "CC(=O)c1c[c]ccc1 + [O]CS", "bond_dissociation_enthalpy_kj_per_mol": 423}
{"bond": "C-H", "radicals_formed": "CC(=O)c1[c]c(OCS)ccc1 + [H]", "bond_dissociation_enthalpy_kj_per_mol": 467}
{"bond": "C-H", "radicals_formed": "CC(=O)c1cc[c]c(OCS)c1 + [H]", "bond_dissociation_enthalpy_kj_per_mol": 472}
{"bond": "C-H", "radicals_formed": "CC(=O)c1c[c]cc(OCS)c1 + [H]", "bond_dissociation_enthalpy_kj_per_mol": 473}
{"bond": "C-H", "radicals_formed": "CC(=O)c1[c]ccc(OCS)c1 + [H]", "bond_dissociation_enthalpy_kj_per_mol": 473}

CC(=O)c1cccc(OC[N+](=O)[O-])c1:

{"bond": "C-N", "radicals_formed": "[CH2]Oc1cccc(C(C)=O)c1 + O=[N+][O-]", "bond_dissociation_enthalpy_kj_per_mol": 241}
{"bond": "C-O", "radicals_formed": "CC(=O)c1cccc([O])c1 + [CH2][N+](=O)[O-]", "bond_dissociation_enthalpy_kj_per_mol": 277}
{"bond": "C-C", "radicals_formed": "[CH3] + O=[C]c1cccc(OC[N+](=O)[O-])c1", "bond_dissociation_enthalpy_kj_per_mol": 359}
{"bond": "C-H", "radicals_formed": "CC(=O)c1cccc(O[CH][N+](=O)[O-])c1 + [H]", "bond_dissociation_enthalpy_kj_per_mol": 401}
{"bond": "C-H", "radicals_formed": "[CH2]C(=O)c1cccc(OC[N+](=O)[O-])c1 + [H]", "bond_dissociation_enthalpy_kj_per_mol": 404}
{"bond": "C-C", "radicals_formed": "C[C]=O + O=[N+]([O-])COc1c[c]ccc1", "bond_dissociation_enthalpy_kj_per_mol": 411}
{"bond": "C-O", "radicals_formed": "CC(=O)c1c[c]ccc1 + [O]C[N+](=O)[O-]", "bond_dissociation_enthalpy_kj_per_mol": 424}
{"bond": "C-H", "radicals_formed": "CC(=O)c1[c]c(OC[N+](=O)[O-])ccc1 + [H]", "bond_dissociation_enthalpy_kj_per_mol": 470}
{"bond": "C-H", "radicals_formed": "CC(=O)c1[c]ccc(OC[N+](=O)[O-])c1 + [H]", "bond_dissociation_enthalpy_kj_per_mol": 473}
{"bond": "C-H", "radicals_formed": "CC(=O)c1c[c]cc(OC[N+](=O)[O-])c1 + [H]", "bond_dissociation_enthalpy_kj_per_mol": 474}
{"bond": "C-H", "radicals_formed": "CC(=O)c1cc[c]c(OC[N+](=O)[O-])c1 + [H]", "bond_dissociation_enthalpy_kj_per_mol": 482}

CC(C)(C)COc1cccc(-c2ccccc2)c1:

{"bond": "C-O", "radicals_formed": "[CH2]C(C)(C)C + [O]c1cccc(-c2ccccc2)c1", "bond_dissociation_enthalpy_kj_per_mol": 289}
{"bond": "C-C", "radicals_formed": "C[C](C)C + [CH2]Oc1cccc(-c2ccccc2)c1", "bond_dissociation_enthalpy_kj_per_mol": 362}
{"bond": "C-C", "radicals_formed": "[CH3] + C[C](C)COc1cccc(-c2ccccc2)c1", "bond_dissociation_enthalpy_kj_per_mol": 371}
{"bond": "C-H", "radicals_formed": "CC(C)(C)[CH]Oc1cccc(-c2ccccc2)c1 + [H]", "bond_dissociation_enthalpy_kj_per_mol": 406}
{"bond": "C-O", "radicals_formed": "CC(C)(C)C[O] + [c]1cccc(-c2ccccc2)c1", "bond_dissociation_enthalpy_kj_per_mol": 425}
{"bond": "C-H", "radicals_formed": "[CH2]C(C)(C)COc1cccc(-c2ccccc2)c1 + [H]", "bond_dissociation_enthalpy_kj_per_mol": 429}
{"bond": "C-H", "radicals_formed": "CC(C)(C)COc1c[c]cc(-c2ccccc2)c1 + [H]", "bond_dissociation_enthalpy_kj_per_mol": 471}
{"bond": "C-H", "radicals_formed": "CC(C)(C)COc1[c]c(-c2ccccc2)ccc1 + [H]", "bond_dissociation_enthalpy_kj_per_mol": 471}
{"bond": "C-H", "radicals_formed": "CC(C)(C)COc1cccc(-c2c[c]ccc2)c1 + [H]", "bond_dissociation_enthalpy_kj_per_mol": 471}
{"bond": "C-H", "radicals_formed": "CC(C)(C)COc1cccc(-c2[c]cccc2)c1 + [H]", "bond_dissociation_enthalpy_kj_per_mol": 471}
{"bond": "C-H", "radicals_formed": "CC(C)(C)COc1cccc(-c2cc[c]cc2)c1 + [H]", "bond_dissociation_enthalpy_kj_per_mol": 472}
{"bond": "C-H", "radicals_formed": "CC(C)(C)COc1[c]ccc(-c2ccccc2)c1 + [H]", "bond_dissociation_enthalpy_kj_per_mol": 473}
{"bond": "C-H", "radicals_formed": "CC(C)(C)COc1cc[c]c(-c2ccccc2)c1 + [H]", "bond_dissociation_enthalpy_kj_per_mol": 475}
{"bond": "C-C", "radicals_formed": "CC(C)(C)COc1c[c]ccc1 + [c]1ccccc1", "bond_dissociation_enthalpy_kj_per_mol": 493}